Bonds broken and formed, calculated (gas phase, 298.15 K, bond dissociation enthalpies in kJ/mol, ±3 kJ/mol)

O=C(OCCCO)OCc1ccc(Cl)cc1 + [H][H] → O=C(O)OCc1ccc(Cl)cc1 + CCCO
Broken: O-C in O=C(OCCCO)OCc1ccc(Cl)cc1 394.2, H-H in [H][H] 435.4
Formed: O-H in O=C(O)OCc1ccc(Cl)cc1 462.1, C-H in CCCO 424.7
ΔH = 829.6 - 886.8 = -57.2 kJ/mol

Brc1cccc(Br)c1 + N → NBr + Brc1ccccc1
Broken: Br-C in Brc1cccc(Br)c1 341.1, N-H in N 448.6
Formed: Br-N in NBr 217.8, C-H in Brc1ccccc1 471.9
ΔH = 789.7 - 689.7 = 100.0 kJ/mol

CC(=O)NCNC(=O)c1ccccc1 + OO → CC(=O)NC(O)NC(=O)c1ccccc1 + O
Broken: C-H in CC(=O)NCNC(=O)c1ccccc1 381.5, O-O in OO 209.5
Formed: C-O in CC(=O)NC(O)NC(=O)c1ccccc1 386.2, H-O in O 496.4
ΔH = 591.0 - 882.6 = -291.6 kJ/mol